**Calculated heats of reaction (isolated molecules, 298.15 K, machine-learned potential, ±0.6 kcal/mol)**

| reaction | type | reaction enthalpy (kcal/mol) |
| --- | --- | --- |
| C1CCC2CNC2NC1 + ClCl ⇌ ClC1NC2NCCCCC12 + Cl | chlorination of a saturated carbon | -32.5 |
| C1CCC2CNC2NC1 + ClCl ⇌ ClC12CCCCNC1NC2 + Cl | chlorination of a saturated carbon | -33.5 |
| Fc1c[nH]c(F)c1 + ClCl ⇌ Fc1cc(F)c(Cl)[nH]1 + Cl | chlorination of the aromatic ring | -24.4 |
| Fc1c[nH]c(F)c1 + O[N+](=O)[O-] ⇌ O=[N+]([O-])c1[nH]c(F)cc1F + O | nitration of the aromatic ring with nitric acid | -27.2 |